Conformers (calculated, gas phase, atoms numbered as in the SMILES, hydrogens last, from a machine-learned potential, ±0.004 eV):

CN[C@H]1C[C@@H](Oc2cnc(F)[nH]2)N(C)CC[C@@H]1C(=O)CO:

conformer: shape, energy above the lowest (eV)
- 1: C1-N2-C3-C4 72°; C4-C5-O6-C7 54°; C5-O6-C7-C8 -130°; C16-C17-C18-O19 -70°; C17-C18-C20-O21 -176°; hydrogen bond N12-H···N13 2.25 Å; hydrogen bond O21-H···O19 2.04 Å, 0.000
- 2: C1-N2-C3-C4 -43°; C4-C5-O6-C7 53°; C5-O6-C7-C8 -126°; C16-C17-C18-O19 -48°; C17-C18-C20-O21 30°; hydrogen bond N12-H···N13 2.28 Å; hydrogen bond O21-H···N2 1.95 Å, 0.063
- 3: C1-N2-C3-C4 82°; C4-C5-O6-C7 -78°; C5-O6-C7-C8 -1°; C16-C17-C18-O19 -48°; C17-C18-C20-O21 28°; hydrogen bond O21-H···N2 1.95 Å, 0.095
- 4: C1-N2-C3-C4 141°; C4-C5-O6-C7 -75°; C5-O6-C7-C8 -7°; C16-C17-C18-O19 -26°; C17-C18-C20-O21 14°; hydrogen bond O21-H···N2 1.94 Å, 0.126
- 5: C1-N2-C3-C4 76°; C4-C5-O6-C7 -165°; C5-O6-C7-C8 114°; C16-C17-C18-O19 -60°; C17-C18-C20-O21 -42°, 0.181

CN[C@H]1C[C@H](S(=O)(=O)Nc2cccc(C(F)F)c2)C[C@H]1/C=N\O:

- 1: C1-N2-C3-C4 73°; C4-C5-S6-O7 -73°; C5-S6-N9-C10 62°; S6-N9-C10-C11 64°; C13-C14-C15-F16 31°, 0.000
- 2: C1-N2-C3-C4 76°; C4-C5-S6-O7 -47°; C5-S6-N9-C10 54°; S6-N9-C10-C11 -127°; C13-C14-C15-F16 -53°, 0.034
- 3: C1-N2-C3-C4 65°; C4-C5-S6-O7 -76°; C5-S6-N9-C10 -59°; S6-N9-C10-C11 -64°; C13-C14-C15-F16 7°; hydrogen bond N2-H···O23 2.23 Å, 0.035
- 4: C1-N2-C3-C4 157°; C4-C5-S6-O7 -72°; C5-S6-N9-C10 65°; S6-N9-C10-C11 63°; C13-C14-C15-F16 132°, 0.040
- 5: C1-N2-C3-C4 69°; C4-C5-S6-O7 -68°; C5-S6-N9-C10 64°; S6-N9-C10-C11 -129°; C13-C14-C15-F16 78°, 0.049

CN[C@H]1C[C@H](S(=O)(=O)Nc2cccc(C(F)F)c2)C[C@@H]1/C=N/O:

- 1: C1-N2-C3-C4 169°; C4-C5-S6-O7 46°; C5-S6-N9-C10 -78°; S6-N9-C10-C11 -47°; C13-C14-C15-F16 55°, 0.000
- 2: C1-N2-C3-C4 68°; C4-C5-S6-O7 -64°; C5-S6-N9-C10 -52°; S6-N9-C10-C11 135°; C13-C14-C15-F16 -103°, 0.043
- 3: C1-N2-C3-C4 169°; C4-C5-S6-O7 63°; C5-S6-N9-C10 -54°; S6-N9-C10-C11 -51°; C13-C14-C15-F16 163°, 0.059
- 4: C1-N2-C3-C4 167°; C4-C5-S6-O7 -65°; C5-S6-N9-C10 -52°; S6-N9-C10-C11 139°; C13-C14-C15-F16 -116°, 0.068
- 5: C1-N2-C3-C4 68°; C4-C5-S6-O7 -54°; C5-S6-N9-C10 53°; S6-N9-C10-C11 -131°; C13-C14-C15-F16 -45°, 0.117

CN[C@H]1C[C@H](S(=O)(=O)c2cnccc2C(C)(C)C)[C@H]2CCC[C@@H]21:

- 1: C1-N2-C3-C4 70°; C4-C5-S6-O7 -61°; C5-S6-C9-C10 94°; C13-C14-C15-C16 -8°, 0.000
- 2: C1-N2-C3-C4 71°; C4-C5-S6-O7 -44°; C5-S6-C9-C10 -93°; C13-C14-C15-C16 9°, 0.025
- 3: C1-N2-C3-C4 171°; C4-C5-S6-O7 -172°; C5-S6-C9-C10 -93°; C13-C14-C15-C16 -108°, 0.026
- 4: C1-N2-C3-C4 177°; C4-C5-S6-O7 71°; C5-S6-C9-C10 -65°; C13-C14-C15-C16 -4°, 0.079

CN[C@H]1C[C@H](S(=O)(=O)c2cnccc2C(C)(C)C)[C@@H]2CCC[C@@H]21:

- 1: C1-N2-C3-C4 170°; C4-C5-S6-O7 -167°; C5-S6-C9-C10 -93°; C13-C14-C15-C16 10°, 0.000
- 2: C1-N2-C3-C4 -50°; C4-C5-S6-O7 -40°; C5-S6-C9-C10 -93°; C13-C14-C15-C16 9°, 0.148
- 3: C1-N2-C3-C4 173°; C4-C5-S6-O7 -174°; C5-S6-C9-C10 -96°; C13-C14-C15-C16 -106°, 0.159
- 4: C1-N2-C3-C4 66°; C4-C5-S6-O7 176°; C5-S6-C9-C10 -96°; C13-C14-C15-C16 131°, 0.164
- 5: C1-N2-C3-C4 63°; C4-C5-S6-O7 -54°; C5-S6-C9-C10 -36°; C13-C14-C15-C16 -130°, 0.217

CN[C@H]1C[C@H](S(C)(=O)=O)[C@H]([N+](=O)[O-])[C@](N(C)C)(C(C)(C)C)C1:

- 1: C1-N2-C3-C4 154°; C4-C5-S6-C7 -60°; C5-C10-N11-O12 119°; C10-C14-N15-C16 158°; C10-C14-C18-C19 -80°; N2 on C3 axial; S6 on C5 equatorial; N11 on C10 axial; N15 on C14 axial; C18 on C14 equatorial, 0.000
- 2: C1-N2-C3-C4 69°; C4-C5-S6-C7 -176°; C5-C10-N11-O12 115°; C10-C14-N15-C16 162°; C10-C14-C18-C19 161°; N2 on C3 axial; S6 on C5 equatorial; N11 on C10 axial; N15 on C14 axial; C18 on C14 equatorial, 0.019
- 3: C1-N2-C3-C4 68°; C4-C5-S6-C7 63°; C5-C10-N11-O12 120°; C10-C14-N15-C16 -58°; C10-C14-C18-C19 161°; N2 on C3 axial; S6 on C5 equatorial; N11 on C10 axial; N15 on C14 axial; C18 on C14 equatorial, 0.034
- 4: C1-N2-C3-C4 71°; C4-C5-S6-C7 -177°; C5-C10-N11-O12 -65°; C10-C14-N15-C16 -58°; C10-C14-C18-C19 -81°; N2 on C3 axial; S6 on C5 equatorial; N11 on C10 axial; N15 on C14 axial; C18 on C14 equatorial, 0.098
- 5: C1-N2-C3-C4 167°; C4-C5-S6-C7 -65°; C5-C10-N11-O12 136°; C10-C14-N15-C16 -28°; C10-C14-C18-C19 -66°, 0.268